# Geometry, calculated (isolated molecules, Å, at the energy minimum)

30
C14H14O2
H -1.087 -2.003 -4.644
C 2.508 0.614 2.896
C -1.811 -1.801 -3.863
H -2.177 -0.995 -1.952
C 1.970 0.884 0.140
O -3.420 -2.808 -5.218
H 0.604 3.148 5.110
C 0.780 2.287 3.162
H 0.660 -0.949 -3.206
H 2.388 0.075 -1.720
H 2.990 1.179 0.353
C 0.263 -0.155 -1.292
C 1.611 0.263 -0.992
C -1.439 -1.188 -2.723
C 2.184 1.695 5.033
H -4.400 -0.945 -2.965
H -0.493 0.032 -0.539
C 1.139 2.441 4.494
H 3.665 0.192 4.646
C 2.862 0.785 4.232
C -0.090 -0.762 -2.445
O 1.043 1.246 1.071
H -4.024 -2.482 -2.193
C 1.472 1.377 2.371
H -5.199 -2.430 -3.526
H 3.014 -0.117 2.283
H 2.462 1.819 6.069
C -4.273 -2.012 -3.145
C -3.181 -2.251 -4.160
H -0.023 2.860 2.722

Structure: CC(=O)/C=C/C=C/C=C\Oc1ccccc1